Reaction thermochemistry, computed (gas phase, 298.15 K, machine-learned potential, ±3 kJ/mol):

reaction	heat of reaction (kJ/mol)	ΔG (kJ/mol)
C=CC(C#N)OCC=CCC#N + C=CC=C ⇌ N#CCC=CCOC(C#N)C1CC=CCC1	-176.0	-113.6
C=CC(C#N)OCC=CCC#N + O ⇌ N#CCC=CCOC(C#N)CCO	-48.8	-0.1
C=CC(C#N)OCC=CCC#N + Cl ⇌ N#CCC=CCOC(C#N)CCCl	-70.9	-26.1
C=CC(C#N)OCC=CCC#N + [H][H] ⇌ CCC(C#N)OCC=CCC#N	-135.7	-100.8
C=CC(C#N)OCC=COC + C=CC=C ⇌ COC=CCOC(C#N)C1CC=CCC1	-174.1	-110.3
C=CC(C#N)OCC=COC + ClCl ⇌ C=CC(C#N)OC(Cl)C=COC + Cl	-132.0	-130.1
C=CC(C#N)OCC=COC + C=CC=C ⇌ C=CC(C#N)OCC1CC=CCC1OC	-157.6	-95.9
C=CC(C#N)OCC=COC + [H][H] ⇌ C=CC(C#N)OCCCOC	-105.6	-70.6
C=CC(C#N)OCC=Cc1ccncc1 + [H][H] ⇌ CCC(C#N)OCC=Cc1ccncc1	-137.5	-101.2
C=CC(C#N)OCC=Cc1ccncc1 + C=CC=C ⇌ N#CC(OCC=Cc1ccncc1)C1CC=CCC1	-178.0	-114.4
C=CC(C#N)OCC=Cc1ccncc1 + ClCl ⇌ C=CC(C#N)OC(Cl)C=Cc1ccncc1 + Cl	-129.1	-127.5
C=CC(C#N)OCC=Cc1ccncc1 + O ⇌ C=CC(OCC=Cc1ccncc1)C(N)=O	-89.4	-41.2
C=CC(C)OCC=CC(F)F + Cl ⇌ CC(Cl)C(C)OCC=CC(F)F	-69.6	-23.5
C=CC(C)OCC=CC(F)F + BrBr ⇌ CC(OCC=CC(F)F)C(Br)CBr	-117.3	-65.6
C=CC(C)OCC=CC(F)F + C ⇌ C=C + CC(C)OCC=CC(F)F	21.6	17.0
C=CC(C)OCC=CC(F)F + [H][H] ⇌ C=CC(C)OCCCC(F)F	-133.4	-97.3